Bond lengths and angles, calculated (isolated molecules, atoms numbered as in the SMILES, hydrogens last)

N#CCC1=C[C@H]1Br:

{"bond": "N1#C2", "length_angstrom": 1.155}
{"bond": "C2-C3", "length_angstrom": 1.463}
{"bond": "C3-C4", "length_angstrom": 1.478}
{"bond": "C4=C5", "length_angstrom": 1.300}
{"bond": "C5-C6", "length_angstrom": 1.474}
{"bond": "C6-Br7", "length_angstrom": 1.960}
{"bond": "C6-C4", "length_angstrom": 1.466}

{"angle": "N1-C2-C3", "value_degrees": 179.2}
{"angle": "C2-C3-C4", "value_degrees": 111.9}
{"angle": "C3-C4-C5", "value_degrees": 151.6}
{"angle": "C3-C4-C6", "value_degrees": 143.9}
{"angle": "C5-C4-C6", "value_degrees": 64.1}
{"angle": "C4-C5-C6", "value_degrees": 63.4}
{"angle": "C5-C6-Br7", "value_degrees": 119.7}
{"angle": "C5-C6-C4", "value_degrees": 52.5}
{"angle": "Br7-C6-C4", "value_degrees": 118.9}

CC(=O)O[C@H]1C[C@@H]1Cc1ccccc1:

{"bond": "C1-C2", "length_angstrom": 1.499}
{"bond": "C2=O3", "length_angstrom": 1.204}
{"bond": "C2-O4", "length_angstrom": 1.350}
{"bond": "O4-C5", "length_angstrom": 1.415}
{"bond": "C5-C6", "length_angstrom": 1.488}
{"bond": "C6-C7", "length_angstrom": 1.513}
{"bond": "C7-C8", "length_angstrom": 1.516}
{"bond": "C8-C9", "length_angstrom": 1.504}
{"bond": "C9:C10", "length_angstrom": 1.396}
{"bond": "C10:C11", "length_angstrom": 1.390}
{"bond": "C11:C12", "length_angstrom": 1.391}
{"bond": "C12:C13", "length_angstrom": 1.390}
{"bond": "C13:C14", "length_angstrom": 1.391}
{"bond": "C7-C5", "length_angstrom": 1.488}
{"bond": "C14:C9", "length_angstrom": 1.394}

{"angle": "C1-C2-O3", "value_degrees": 125.6}
{"angle": "C1-C2-O4", "value_degrees": 110.9}
{"angle": "O3-C2-O4", "value_degrees": 123.4}
{"angle": "C2-O4-C5", "value_degrees": 113.9}
{"angle": "O4-C5-C6", "value_degrees": 116.1}
{"angle": "O4-C5-C7", "value_degrees": 117.8}
{"angle": "C6-C5-C7", "value_degrees": 61.1}
{"angle": "C5-C6-C7", "value_degrees": 59.4}
{"angle": "C6-C7-C8", "value_degrees": 123.3}
{"angle": "C6-C7-C5", "value_degrees": 59.4}
{"angle": "C8-C7-C5", "value_degrees": 122.0}
{"angle": "C7-C8-C9", "value_degrees": 114.3}
{"angle": "C8-C9-C10", "value_degrees": 120.4}
{"angle": "C8-C9-C14", "value_degrees": 121.0}

CCO[C@H]1CC[C@H]2[C@H]1CCC[C@](N)(C(F)F)[C@H]2C#N:

{"bond": "C1-C2", "length_angstrom": 1.516}
{"bond": "C2-O3", "length_angstrom": 1.418}
{"bond": "O3-C4", "length_angstrom": 1.421}
{"bond": "C4-C5", "length_angstrom": 1.528}
{"bond": "C5-C6", "length_angstrom": 1.543}
{"bond": "C6-C7", "length_angstrom": 1.546}
{"bond": "C7-C8", "length_angstrom": 1.535}
{"bond": "C8-C9", "length_angstrom": 1.518}
{"bond": "C9-C10", "length_angstrom": 1.526}
{"bond": "C10-C11", "length_angstrom": 1.532}
{"bond": "C11-C12", "length_angstrom": 1.531}
{"bond": "C12-N13", "length_angstrom": 1.457}
{"bond": "C12-C14", "length_angstrom": 1.523}
{"bond": "C14-F15", "length_angstrom": 1.360}
{"bond": "C14-F16", "length_angstrom": 1.362}
{"bond": "C12-C17", "length_angstrom": 1.569}
{"bond": "C17-C18", "length_angstrom": 1.467}
{"bond": "C18#N19", "length_angstrom": 1.157}
{"bond": "C8-C4", "length_angstrom": 1.524}
{"bond": "C17-C7", "length_angstrom": 1.540}

{"angle": "C1-C2-O3", "value_degrees": 111.8}
{"angle": "C2-O3-C4", "value_degrees": 113.5}
{"angle": "O3-C4-C5", "value_degrees": 110.8}
{"angle": "O3-C4-C8", "value_degrees": 107.8}
{"angle": "C5-C4-C8", "value_degrees": 103.2}
{"angle": "C4-C5-C6", "value_degrees": 104.8}
{"angle": "C5-C6-C7", "value_degrees": 106.2}
{"angle": "C6-C7-C8", "value_degrees": 103.8}
{"angle": "C6-C7-C17", "value_degrees": 111.8}
{"angle": "C8-C7-C17", "value_degrees": 115.7}
{"angle": "C7-C8-C9", "value_degrees": 117.1}
{"angle": "C7-C8-C4", "value_degrees": 102.0}
{"angle": "C9-C8-C4", "value_degrees": 114.5}
{"angle": "C8-C9-C10", "value_degrees": 114.0}

CCO[C@H]1CC[C@H]2[C@@H]1CCC[C@@](N)(C(F)F)[C@H]2C#N:

{"bond": "C1-C2", "length_angstrom": 1.516}
{"bond": "C2-O3", "length_angstrom": 1.420}
{"bond": "O3-C4", "length_angstrom": 1.408}
{"bond": "C4-C5", "length_angstrom": 1.525}
{"bond": "C5-C6", "length_angstrom": 1.526}
{"bond": "C6-C7", "length_angstrom": 1.549}
{"bond": "C7-C8", "length_angstrom": 1.551}
{"bond": "C8-C9", "length_angstrom": 1.520}
{"bond": "C9-C10", "length_angstrom": 1.527}
{"bond": "C10-C11", "length_angstrom": 1.525}
{"bond": "C11-C12", "length_angstrom": 1.529}
{"bond": "C12-N13", "length_angstrom": 1.454}
{"bond": "C12-C14", "length_angstrom": 1.535}
{"bond": "C14-F15", "length_angstrom": 1.364}
{"bond": "C14-F16", "length_angstrom": 1.358}
{"bond": "C12-C17", "length_angstrom": 1.552}
{"bond": "C17-C18", "length_angstrom": 1.467}
{"bond": "C18#N19", "length_angstrom": 1.157}
{"bond": "C8-C4", "length_angstrom": 1.526}
{"bond": "C17-C7", "length_angstrom": 1.538}

{"angle": "C1-C2-O3", "value_degrees": 111.8}
{"angle": "C2-O3-C4", "value_degrees": 114.6}
{"angle": "O3-C4-C5", "value_degrees": 116.5}
{"angle": "O3-C4-C8", "value_degrees": 108.9}
{"angle": "C5-C4-C8", "value_degrees": 103.5}
{"angle": "C4-C5-C6", "value_degrees": 101.7}
{"angle": "C5-C6-C7", "value_degrees": 105.2}
{"angle": "C6-C7-C8", "value_degrees": 105.3}
{"angle": "C6-C7-C17", "value_degrees": 110.3}
{"angle": "C8-C7-C17", "value_degrees": 118.5}
{"angle": "C7-C8-C9", "value_degrees": 119.0}
{"angle": "C7-C8-C4", "value_degrees": 104.8}
{"angle": "C9-C8-C4", "value_degrees": 113.1}
{"angle": "C8-C9-C10", "value_degrees": 114.1}

CCO[C@H]1CC[C@@H]2[C@H]1CCC[C@](N)(C(F)F)[C@@H]2C#N:

{"bond": "C1-C2", "length_angstrom": 1.509}
{"bond": "C2-O3", "length_angstrom": 1.415}
{"bond": "O3-C4", "length_angstrom": 1.406}
{"bond": "C4-C5", "length_angstrom": 1.515}
{"bond": "C5-C6", "length_angstrom": 1.527}
{"bond": "C6-C7", "length_angstrom": 1.558}
{"bond": "C7-C8", "length_angstrom": 1.549}
{"bond": "C8-C9", "length_angstrom": 1.527}
{"bond": "C9-C10", "length_angstrom": 1.527}
{"bond": "C10-C11", "length_angstrom": 1.524}
{"bond": "C11-C12", "length_angstrom": 1.530}
{"bond": "C12-N13", "length_angstrom": 1.454}
{"bond": "C12-C14", "length_angstrom": 1.535}
{"bond": "C14-F15", "length_angstrom": 1.364}
{"bond": "C14-F16", "length_angstrom": 1.358}
{"bond": "C12-C17", "length_angstrom": 1.553}
{"bond": "C17-C18", "length_angstrom": 1.468}
{"bond": "C18#N19", "length_angstrom": 1.157}
{"bond": "C8-C4", "length_angstrom": 1.546}
{"bond": "C17-C7", "length_angstrom": 1.541}

{"angle": "C1-C2-O3", "value_degrees": 108.2}
{"angle": "C2-O3-C4", "value_degrees": 112.8}
{"angle": "O3-C4-C5", "value_degrees": 111.3}
{"angle": "O3-C4-C8", "value_degrees": 115.9}
{"angle": "C5-C4-C8", "value_degrees": 103.9}
{"angle": "C4-C5-C6", "value_degrees": 101.9}
{"angle": "C5-C6-C7", "value_degrees": 105.3}
{"angle": "C6-C7-C8", "value_degrees": 106.4}
{"angle": "C6-C7-C17", "value_degrees": 111.2}
{"angle": "C8-C7-C17", "value_degrees": 118.0}
{"angle": "C7-C8-C9", "value_degrees": 116.6}
{"angle": "C7-C8-C4", "value_degrees": 102.0}
{"angle": "C9-C8-C4", "value_degrees": 112.2}
{"angle": "C8-C9-C10", "value_degrees": 112.8}

CCO[C@H]1CC[C@@H]2[C@H]1CCC[C@@](N)(C(F)F)[C@@H]2C#N:

{"bond": "C1-C2", "length_angstrom": 1.509}
{"bond": "C2-O3", "length_angstrom": 1.415}
{"bond": "O3-C4", "length_angstrom": 1.407}
{"bond": "C4-C5", "length_angstrom": 1.514}
{"bond": "C5-C6", "length_angstrom": 1.524}
{"bond": "C6-C7", "length_angstrom": 1.552}
{"bond": "C7-C8", "length_angstrom": 1.564}
{"bond": "C8-C9", "length_angstrom": 1.526}
{"bond": "C9-C10", "length_angstrom": 1.530}
{"bond": "C10-C11", "length_angstrom": 1.526}
{"bond": "C11-C12", "length_angstrom": 1.528}
{"bond": "C12-N13", "length_angstrom": 1.454}
{"bond": "C12-C14", "length_angstrom": 1.523}
{"bond": "C14-F15", "length_angstrom": 1.361}
{"bond": "C14-F16", "length_angstrom": 1.361}
{"bond": "C12-C17", "length_angstrom": 1.578}
{"bond": "C17-C18", "length_angstrom": 1.466}
{"bond": "C18#N19", "length_angstrom": 1.157}
{"bond": "C8-C4", "length_angstrom": 1.551}
{"bond": "C17-C7", "length_angstrom": 1.548}

{"angle": "C1-C2-O3", "value_degrees": 108.2}
{"angle": "C2-O3-C4", "value_degrees": 112.8}
{"angle": "O3-C4-C5", "value_degrees": 111.3}
{"angle": "O3-C4-C8", "value_degrees": 115.4}
{"angle": "C5-C4-C8", "value_degrees": 104.6}
{"angle": "C4-C5-C6", "value_degrees": 101.7}
{"angle": "C5-C6-C7", "value_degrees": 105.0}
{"angle": "C6-C7-C8", "value_degrees": 105.5}
{"angle": "C6-C7-C17", "value_degrees": 110.0}
{"angle": "C8-C7-C17", "value_degrees": 117.6}
{"angle": "C7-C8-C9", "value_degrees": 114.7}
{"angle": "C7-C8-C4", "value_degrees": 103.8}
{"angle": "C9-C8-C4", "value_degrees": 113.1}
{"angle": "C8-C9-C10", "value_degrees": 111.7}